## Deprotonation enthalpies (computed, gas phase, 298.15 K, ±2 kJ/mol)

### OCC1CCCC(C(F)(F)F)N1

| ion formed | atom | deprotonation enthalpy (kJ/mol) |
| --- | --- | --- |
| OCC1CCCC(C(F)(F)F)[N-]1 | N | 1531.4 |
| [O-]CC1CCCC(C(F)(F)F)N1 | O | 1532.1 |

### OCC1CCCC(Cc2ccccc2)N1

| ion formed | atom | deprotonation enthalpy (kJ/mol) |
| --- | --- | --- |
| [O-]CC1CCCC(Cc2ccccc2)N1 | O | 1548.1 |
| OCC1CCCC(Cc2ccccc2)[N-]1 | N | 1561.0 |